## Calculated reaction enthalpies from bond strengths (isolated molecules, 298.15 K, bond dissociation enthalpies in kJ/mol, ±2 kJ/mol)

CC1CC(C(=O)O)OC1=O + ammonia, N -> hydroxylamine, NO + CC1CC(C=O)OC1=O: ΔH 261.5 kJ/mol
  broken: O-C in CC1CC(C(=O)O)OC1=O 457.4, N-H in ammonia, N 448.6
  formed: O-N in hydroxylamine, NO 265.9, C-H in CC1CC(C=O)OC1=O 378.6